Heats of reaction (calculated, isolated molecules, 298.15 K, machine-learned potential, ±0.5 kcal/mol)

reaction: heat of reaction (kcal/mol); Gibbs energy of reaction (kcal/mol)
- C=C(C)C(O)Cl + hydrogen bromide (Br) = CC(C)(Br)C(O)Cl: -19.5; -7.8
- C=C(C)C(O)Cl + methane (C) = C=CC(O)Cl + ethane (CC): 6.6; 6.0
- CC(=O)NC(O)Cl + methane (C) = ethane (CC) + O=CNC(O)Cl: 10.0; 9.8
- CC(=O)NC(O)Cl = CC(=O)NC(=O)Cl + hydrogen ([H][H]): 7.7; -0.8
- CC(C)(C)C(O)Cl = CC(C)(C)C(=O)Cl + hydrogen ([H][H]): 11.1; 2.1
- CC(C)(C)C(O)Cl + chlorine (ClCl) = CC(C)(CCl)C(O)Cl + hydrogen chloride (Cl): -28.6; -28.0
- COC(=O)C(O)Cl + water (O) = COC(=O)C(O)O + hydrogen chloride (Cl): 0.4; 0.7
- COC(=O)C(O)Cl = COC(=O)C(=O)Cl + hydrogen ([H][H]): 20.8; 11.6
- COCC(O)Cl + chlorine (ClCl) = COCC(O)(Cl)Cl + hydrogen chloride (Cl): -27.4; -26.7
- COCC(O)Cl + chlorine (ClCl) = OC(Cl)COCCl + hydrogen chloride (Cl): -31.4; -30.6
- CP(C)C(O)Cl = CP(C)C(=O)Cl + hydrogen ([H][H]): 12.8; 3.9
- CP(C)C(O)Cl + water (O) = CP(C)C(O)O + hydrogen chloride (Cl): 1.3; 1.8
- CS(=O)(=O)C(O)Cl = CS(=O)(=O)C(=O)Cl + hydrogen ([H][H]): 18.9; 9.7
- CS(=O)(=O)C(O)Cl + chlorine (ClCl) = O=S(=O)(CCl)C(O)Cl + hydrogen chloride (Cl): -21.8; -21.3
- CS(=O)C(O)Cl = CS(=O)C(=O)Cl + hydrogen ([H][H]): 18.8; 9.4
- CS(=O)C(O)Cl + chlorine (ClCl) = O=S(CCl)C(O)Cl + hydrogen chloride (Cl): -24.5; -24.1
- CSC(O)Cl = CSC(=O)Cl + hydrogen ([H][H]): 5.2; -3.4
- CSC(O)Cl + chlorine (ClCl) = CSC(O)(Cl)Cl + hydrogen chloride (Cl): -25.8; -25.0
- C[Si](C)(C)C(O)Cl + water (O) = C[Si](C)(C)C(O)O + hydrogen chloride (Cl): 4.1; 4.6
- C[Si](C)(C)C(O)Cl + chlorine (ClCl) = C[Si](C)(C)C(O)(Cl)Cl + hydrogen chloride (Cl): -31.9; -31.0
- NC(=O)C(O)Cl + methane (C) = CC(O)Cl + formamide (NC=O): 6.4; 3.8
- NC(=O)C(O)Cl = NC(=O)C(=O)Cl + hydrogen ([H][H]): 17.2; 8.1
- NC(O)Cl + water (O) = NC(O)O + hydrogen chloride (Cl): -1.3; -0.7
- NC(O)Cl + chlorine (ClCl) = NC(O)(Cl)Cl + hydrogen chloride (Cl): -26.9; -26.0